# Computed reaction energies (gas phase, 298.15 K, ±0.7 kcal/mol)

reaction: ΔH (kcal/mol)
C=CC1CC(=O)N(F)C1 + methane, C ⇌ ethylene, C=C + CC1CC(=O)N(F)C1: 4.6
CS(=O)(=O)c1cocc1Cl + nitric acid, O[N+](=O)[O-] ⇌ CS(=O)(=O)c1c(Cl)coc1[N+](=O)[O-] + water, O: -16.3
CP(C)N(N)C1COCN1 + chlorine, ClCl ⇌ CP(CCl)N(N)C1COCN1 + hydrogen chloride, Cl: -27.9
CC(=O)ONC(=O)O + chlorine, ClCl ⇌ O=C(O)NOC(=O)CCl + hydrogen chloride, Cl: -21.8
COCCc1cccc(N(C)C)c1 + chlorine, ClCl ⇌ COCC(Cl)c1cccc(N(C)C)c1 + hydrogen chloride, Cl: -29.0
CN(CC(=O)O)C(=O)CF + methanol, CO ⇌ COC(=O)CN(C)C(=O)CF + water, O: -5.4